Isomers of C9H16S2, computed (isolated molecules, 298.15 K, machine-learned potential, ±0.9 kJ/mol)

{"isomer": "CS[C@@H]1CC[C@H]2CCC[C@H]2S1", "enthalpy_above_the_lowest_of_these_kj_per_mol": 8.5}
{"isomer": "CS[C@@H]1CC[C@@H]2CCC[C@@H]2S1", "enthalpy_above_the_lowest_of_these_kj_per_mol": 5.7}
{"isomer": "CS[C@@H]1CC[C@H]2CCC[C@@H]2S1", "enthalpy_above_the_lowest_of_these_kj_per_mol": 4.5}
{"isomer": "CS[C@@H]1CC[C@@H]2CCC[C@H]2S1", "enthalpy_above_the_lowest_of_these_kj_per_mol": 0.0}